**Isomers, calculated (isolated molecules, 298.15 K, machine-learned potential, ±0.2 kcal/mol)**

C19H34N2O

isomer: relative enthalpy (kcal/mol)
CN(C)[C@@H]1C[C@H]2CC[C@@]2(NC[C@H]2CC[C@@H]3CCOCC[C@H]32)C1: 0.0
CN(C)[C@@H]1C[C@H]2CC[C@@]2(NC[C@@H]2CC[C@H]3CCOCC[C@@H]32)C1: 0.1
CN(C)[C@@H]1C[C@H]2CC[C@@]2(NC[C@@H]2CC[C@@H]3CCOCC[C@@H]32)C1: 1.6
CN(C)[C@@H]1C[C@@H]2CC[C@@]2(NC[C@H]2CC[C@@H]3CCOCC[C@@H]32)C1: 21.8

C10H14O2

COC/C=C/C=C/C=C/C(C)=O: 0.0
COC/C=C/C=C\C=C\C(C)=O: 1.3
COC/C=C/C=C/C=C\C(C)=O: 2.0
COC/C=C/C=C\C=C/C(C)=O: 3.8

C10H16O2

C=C[C@H]1CC[C@H](C(=O)OC)CC1: 0.0
C=C[C@H]1CC[C@@H](C(=O)OC)CC1: 1.8

C4H11BrOSSi

C[S@@](=O)CC[C@@H]([SiH3])Br: 0.0
C[S@@](=O)CC[C@H]([SiH3])Br: 0.4